Effects of one substituent (computed, gas phase, 298.15 K, from a machine-learned potential, ±0.03 eV)

Bond dissociation enthalpy:

substituent: molecule | product | bond dissociation enthalpy (eV)
fluoro: CSCCCCF | CSCCC[CH]F + [H] | 4.317
methylsulfonyl: CSCCCCS(C)(=O)=O | CSCCC[CH]S(C)(=O)=O + [H] | 4.341
methyl: CCCCCSC | C[CH]CCCSC + [H] | 4.280
hydroxymethyl: CSCCCCCO | CSCCC[CH]CO + [H] | 4.305
trifluoromethyl: CSCCCCC(F)(F)F | CSCCC[CH]C(F)(F)F + [H] | 4.421

Hydrolysis of the C(=O)-O bond with O:

substituent: molecule | product | reaction enthalpy (eV)
cyanomethyl: CC(=O)OC(CC#N)CS(C)(=O)=O | CC(=O)O + CS(=O)(=O)CC(O)CC#N | 0.025
methoxy: COC(CS(C)(=O)=O)OC(C)=O | CC(=O)O + COC(O)CS(C)(=O)=O | -0.091
ethynyl: C#CC(CS(C)(=O)=O)OC(C)=O | C#CC(O)CS(C)(=O)=O + CC(=O)O | 0.082
acetoxy: CC(=O)OC(CS(C)(=O)=O)OC(C)=O | CC(=O)O + CC(=O)OC(O)CS(C)(=O)=O | -0.136
H: CC(=O)OCCS(C)(=O)=O | CC(=O)O + CS(=O)(=O)CCO | 0.107